Conformers of N#C[C@@H]1CCC=C1OC(F)(F)F, calculated (gas phase, atoms numbered as in the SMILES, hydrogens last, from a machine-learned potential, ±0.004 eV)

| conformer | shape | ΔE (eV) |
| --- | --- | --- |
| 1 | C6-C7-O8-C9 -2°; C7-O8-C9-F10 61° | 0.000 |
| 2 | C6-C7-O8-C9 145°; C7-O8-C9-F10 -49° | 0.042 |
| 3 | C6-C7-O8-C9 -130°; C7-O8-C9-F10 54° | 0.091 |